Enthalpies of isomers (computed, gas phase, 298.15 K)

C6H6F3N (±0.8 kJ/mol)

isomer: relative enthalpy (kJ/mol)
N#CC[C@H]1C[C@@H]1C(F)(F)F: 0
N#CC[C@H]1C[C@H]1C(F)(F)F: 10

C13H15N3O3 (±1.2 kJ/mol)

C[C@H](c1cccnc1)c1c[nH]c([C@H](CO)[N+](=O)[O-])c1: 0
C[C@H](c1cccnc1)c1c[nH]c([C@@H](CO)[N+](=O)[O-])c1: 3

C12H25BN4O5 (±4 kJ/mol)

CC(=O)NC[C@H]1C[C@H](CCO)[C@]2(NN)C[C@@H]2N1B(O)OCO: 0
CCN1CCC(NO)(NO)[C@H](C(=O)[C@H]2CCN(B(O)O)C2)C1: 155